Relaxed molecules: computed positions (Å); atoms in the order of the SMILES, hydrogens last

# C[S@@](=O)CC[C@H](Br)B(O)O

atom x y z
C1 0.55 -1.66 -2.52
S2 0.91 -1.43 -0.78
O3 1.87 -0.29 -0.71
C4 -0.71 -0.80 -0.32
C5 -0.84 -0.56 1.19
C6 0.14 0.48 1.75
Br7 -0.21 0.62 3.67
B8 0.05 1.89 1.03
O9 0.74 2.12 -0.11
O10 -0.79 2.84 1.51
H11 -0.19 -2.45 -2.63
H12 1.48 -1.96 -2.99
H13 0.20 -0.72 -2.94
H14 -0.86 0.12 -0.90
H15 -1.43 -1.55 -0.64
H16 -0.70 -1.51 1.72
H17 -1.86 -0.23 1.39
H18 1.15 0.09 1.70
H19 1.28 1.36 -0.39
H20 -0.77 3.63 0.96

Double bond: S2=O3

# COC/C=C\C(=O)OCOC(C)=O

atom x y z
C1 -1.24 1.49 -4.58
O2 -1.53 1.96 -3.28
C3 -1.15 1.03 -2.30
C4 -1.52 1.60 -0.97
C5 -1.35 1.04 0.22
C6 -0.72 -0.28 0.38
O7 -0.29 -0.97 -0.51
O8 -0.70 -0.65 1.69
C9 -0.06 -1.87 1.97
O10 1.33 -1.67 2.10
C11 1.75 -1.23 3.31
C12 3.23 -0.98 3.30
O13 1.02 -1.06 4.25
H14 -1.54 2.26 -5.28
H15 -1.79 0.57 -4.80
H16 -0.17 1.29 -4.69
H17 -0.07 0.83 -2.35
H18 -1.65 0.07 -2.46
H19 -1.99 2.58 -1.03
H20 -1.66 1.54 1.13
H21 -0.48 -2.22 2.90
H22 -0.19 -2.57 1.15
H23 3.75 -1.89 3.00
H24 3.46 -0.21 2.57
H25 3.55 -0.67 4.28

Double bonds: C4=C5, C6=O7, C11=O13

# C#CC(=O)/C(=C\C=C)c1ccccc1

atom x y z
C1 -0.22 -0.11 3.56
C2 0.16 0.51 2.59
C3 0.66 1.26 1.45
O4 1.17 2.35 1.61
C5 0.53 0.59 0.12
C6 1.47 0.75 -0.83
C7 2.70 1.52 -0.76
C8 3.54 1.59 -1.80
C9 -0.64 -0.28 -0.11
C10 -1.92 0.14 0.30
C11 -3.03 -0.65 0.05
C12 -2.89 -1.88 -0.59
C13 -1.63 -2.31 -0.99
C14 -0.51 -1.51 -0.75
H15 -0.56 -0.65 4.41
H16 1.31 0.23 -1.77
H17 2.93 2.04 0.16
H18 4.46 2.15 -1.75
H19 3.31 1.08 -2.73
H20 -2.03 1.09 0.79
H21 -4.01 -0.31 0.36
H22 -3.75 -2.50 -0.78
H23 -1.51 -3.26 -1.48
H24 0.47 -1.86 -1.04

Double bonds: C3=O4, C5=C6, C7=C8
Triple bond: C1#C2
Aromatic bonds: C9:C10, C9:C14, C10:C11, C11:C12, C12:C13, C13:C14